Conformers, calculated (isolated molecules, atoms numbered as in the SMILES, hydrogens last, machine-learned potential, ±0.004 eV):

O=[N+]([O-])c1ccc(C/C=N/O)cc1:

conformer: shape, relative energy (eV)
- 1: O1-N2-C4-C5 1°; C6-C7-C8-C9 57°; C7-C8-C9-N10 -116°; C9-N10-O11-H19 180°, 0.000
- 2: O1-N2-C4-C5 179°; C6-C7-C8-C9 106°; C7-C8-C9-N10 116°; C9-N10-O11-H19 -179°, 0.004
- 3: O1-N2-C4-C5 -180°; C6-C7-C8-C9 89°; C7-C8-C9-N10 0°; C9-N10-O11-H19 180°, 0.048

CN(/C=C/c1ccccc1)CCC(=O)O:

- 1: C1-N2-C3-C4 -7°; C3-C4-C5-C6 161°; C1-N2-C11-C12 -68°; N2-C11-C12-C13 -72°; C11-C12-C13-O14 -41°, 0.000
- 2: C1-N2-C3-C4 5°; C3-C4-C5-C6 -20°; C1-N2-C11-C12 69°; N2-C11-C12-C13 178°; C11-C12-C13-O14 -1°, 0.021
- 3: C1-N2-C3-C4 -161°; C3-C4-C5-C6 -163°; C1-N2-C11-C12 82°; N2-C11-C12-C13 -81°; C11-C12-C13-O14 -14°, 0.046
- 4: C1-N2-C3-C4 -8°; C3-C4-C5-C6 8°; C1-N2-C11-C12 122°; N2-C11-C12-C13 -66°; C11-C12-C13-O14 -24°, 0.052

N#C[C@@](N)(C=O)CCl:

- 1: C2-C3-N4-H9 -176°; C2-C3-C5-O6 -116°; C2-C3-C7-Cl8 -175°, 0.000
- 2: C2-C3-N4-H9 95°; C2-C3-C5-O6 -114°; C2-C3-C7-Cl8 -54°, 0.012
- 3: C2-C3-N4-H9 -56°; C2-C3-C5-O6 126°; C2-C3-C7-Cl8 66°, 0.049
- 4: C2-C3-N4-H9 160°; C2-C3-C5-O6 -150°; C2-C3-C7-Cl8 -60°, 0.071
- 5: C2-C3-N4-H9 -67°; C2-C3-C5-O6 37°; C2-C3-C7-Cl8 -174°, 0.112

N#CCC(C=O)C=O:

- 1: C2-C3-C4-C5 63°; C3-C4-C5-O6 124°; C3-C4-C7-O8 3°, 0.000
- 2: C2-C3-C4-C5 54°; C3-C4-C5-O6 176°; C3-C4-C7-O8 -11°, 0.013
- 3: C2-C3-C4-C5 64°; C3-C4-C5-O6 13°; C3-C4-C7-O8 -13°, 0.047
- 4: C2-C3-C4-C5 162°; C3-C4-C5-O6 127°; C3-C4-C7-O8 -7°, 0.051